Calculated geometry and vibrations (gas phase, Å, at the energy minimum)

Cc1ccc(C[C@H](CO)c2ccco2)cc1, C14H16O2:

32
C14H16O2
H -1.036 3.155 2.626
C -0.405 1.144 3.144
H -1.337 -1.084 0.964
C 1.264 -1.323 0.201
H 2.160 0.591 -0.232
H 3.250 1.516 2.215
C 0.443 2.072 1.307
C 1.902 0.002 0.651
H -3.297 -0.613 -0.447
C -2.321 -0.711 -0.905
H 2.947 -0.835 2.338
C -0.447 2.281 2.411
C 3.185 -0.258 1.439
C 0.952 0.823 1.451
H -3.795 -1.216 -3.561
H -4.185 0.190 -2.576
H 1.163 -1.051 -2.503
O 3.871 0.935 1.765
C -1.215 -0.980 -0.107
H -0.889 0.831 4.050
C -3.393 -0.290 -3.149
O 0.445 0.242 2.580
H 2.015 -1.899 -0.344
H 0.664 2.750 0.501
H 0.990 -1.900 1.086
C 0.185 -0.956 -2.046
H -3.135 0.359 -3.985
H 3.873 -0.845 0.832
C 0.056 -1.105 -0.666
C -0.922 -0.688 -2.843
H -0.796 -0.574 -3.912
C -2.193 -0.560 -2.285

Frequencies (harmonic, cm-1): 21, 32, 38, 52, 60, 88, 141, 154, 191, 212, 288, 311, 327, 348, 383, 414, 453, 480, 513, 571, 610, 638, 653, 709, 727, 749, 765, 822, 826, 850, 853, 879, 898, 911, 929, 961, 983, 993, 1010, 1032, 1041, 1051, 1065, 1078, 1099, 1108, 1130, 1171, 1187, 1202, 1203, 1232, 1240, 1246, 1275, 1282, 1325, 1346, 1360, 1370, 1386, 1417, 1420, 1430, 1445, 1493, 1497, 1502, 1518, 1552, 1556, 1623, 1643, 1666, 3016, 3038, 3041, 3060, 3091, 3102, 3104, 3126, 3159, 3166, 3177, 3183, 3258, 3269, 3290, 3806
Zero-point energy: 168.6 kcal/mol
Entropy at 298.15 K (vibrations below 60 cm^-1 counted as 60): 523.9 J/(mol K)
Rotational constants (GHz): 0.910, 0.335, 0.277

C=C[C@H](O/C=C\P(C)C)[S@](C)=O, C8H15O2PS:

27
C8H15O2PS
H -1.752 -2.298 1.710
C 0.693 -0.808 2.557
H 2.471 -0.403 -0.573
O -0.310 -4.392 0.583
H -1.364 0.485 -1.802
H 1.180 -2.848 2.318
O 0.447 -0.739 -0.236
H 0.801 -0.818 3.632
H -2.814 -2.847 0.380
H -2.174 2.048 -1.963
H 1.671 -2.401 -0.095
C -1.916 -2.290 0.635
H -0.802 4.461 -1.047
C 0.109 3.865 -1.003
H 2.176 1.999 -0.904
H 0.410 0.124 2.085
H 0.785 4.339 -0.292
C 1.508 0.088 -0.491
S -0.557 -3.138 -0.168
C -1.203 1.557 -1.903
C 0.774 -1.970 0.364
P -0.308 2.174 -0.419
C 1.312 1.395 -0.660
H 0.574 3.855 -1.989
H -1.975 -1.272 0.255
H -0.645 1.747 -2.820
C 0.910 -1.913 1.845

Frequencies (harmonic, cm-1): 22, 33, 50, 75, 81, 114, 151, 187, 193, 206, 207, 216, 233, 267, 277, 302, 324, 352, 432, 466, 563, 602, 665, 689, 693, 723, 730, 759, 829, 831, 893, 918, 923, 934, 955, 963, 969, 988, 1014, 1029, 1080, 1114, 1176, 1231, 1242, 1312, 1314, 1328, 1330, 1355, 1389, 1453, 1455, 1464, 1466, 1470, 1478, 1483, 1660, 1685, 3020, 3029, 3032, 3049, 3118, 3119, 3128, 3133, 3148, 3156, 3158, 3163, 3184, 3187, 3245
Zero-point energy: 136.1 kcal/mol
Entropy at 298.15 K (vibrations below 60 cm^-1 counted as 60): 530.3 J/(mol K)
Rotational constants (GHz): 1.391, 0.360, 0.331

C=C[C@H](O/C=C\P(C)C)[S@@](C)=O, C8H15O2PS:

27
C8H15O2PS
H -1.925 -1.469 3.316
H 1.669 2.305 -0.663
H -1.209 2.117 -2.406
H -3.361 -2.087 1.447
P 0.548 0.446 -1.974
H 0.267 -2.807 1.096
C -1.164 1.032 -2.310
H 1.187 2.442 -3.264
C 0.983 1.475 -0.548
O 2.117 -0.281 2.780
H 1.325 -1.538 0.399
H -1.811 0.722 -1.492
H -0.500 0.553 2.905
C 1.445 1.383 -3.274
S 0.990 -1.244 2.741
C 1.164 -2.209 1.240
C -1.713 -1.119 2.314
H 0.854 1.749 1.573
H 2.519 1.275 -3.123
H -2.284 -1.119 0.290
H 2.028 -2.850 1.395
H -1.525 0.572 -3.229
H 1.199 0.968 -4.251
C 0.550 1.212 0.684
C -0.495 -0.273 2.185
O -0.363 0.206 0.880
C -2.495 -1.462 1.292

Frequencies (harmonic, cm-1): 28, 36, 52, 71, 90, 102, 165, 190, 194, 202, 207, 227, 244, 261, 278, 294, 336, 352, 454, 488, 537, 584, 640, 688, 691, 718, 730, 765, 784, 828, 893, 914, 926, 950, 958, 968, 970, 993, 1004, 1019, 1093, 1104, 1176, 1233, 1242, 1311, 1321, 1328, 1333, 1363, 1397, 1450, 1454, 1466, 1466, 1469, 1478, 1482, 1662, 1689, 3017, 3028, 3030, 3048, 3117, 3117, 3128, 3129, 3156, 3161, 3163, 3172, 3178, 3196, 3258
Zero-point energy: 136.2 kcal/mol
Entropy at 298.15 K (vibrations below 60 cm^-1 counted as 60): 529.4 J/(mol K)
Rotational constants (GHz): 1.104, 0.431, 0.362